## Calculated conformers (gas phase, atoms numbered as in the SMILES, hydrogens last, ±0.1 kcal/mol)

### CO[C@H]1C=C[C@@H](c2ccc(N)cc2)C=C1

| conformer | shape | energy above the lowest (kcal/mol) |
| --- | --- | --- |
| 1 | C1-O2-C3-C4 -63°; C5-C6-C7-C8 61°; C9-C10-N11-H25 -27° | 0.00 |
| 2 | C1-O2-C3-C4 162°; C5-C6-C7-C8 62°; C9-C10-N11-H25 -27° | 1.07 |

### CO[C@H]1C=C[C@H](c2ccc(N)cc2)C=C1

| conformer | shape | energy above the lowest (kcal/mol) |
| --- | --- | --- |
| 1 | C1-O2-C3-C4 -64°; C5-C6-C7-C8 119°; C9-C10-N11-H25 -156° | 0.00 |
| 2 | C1-O2-C3-C4 160°; C5-C6-C7-C8 -65°; C9-C10-N11-H25 156° | 1.20 |

### CO[C@H]1C=C[C@@H](c2ccc([N+](=O)[O-])cc2)C=C1

| conformer | shape | energy above the lowest (kcal/mol) |
| --- | --- | --- |
| 1 | C1-O2-C3-C4 -63°; C5-C6-C7-C8 62°; C9-C10-N11-O12 -180° | 0.00 |
| 2 | C1-O2-C3-C4 72°; C5-C6-C7-C8 -114°; C9-C10-N11-O12 0° | 0.64 |
| 3 | C1-O2-C3-C4 75°; C5-C6-C7-C8 -118°; C9-C10-N11-O12 0° | 0.69 |